**Bond strengths (calculated, isolated molecules, 298.15 K, some bonds left out, ±0.02 eV)**

**CCNC(=O)NCCl**

bond: radicals formed, bond dissociation enthalpy (eV)
N-H: CCNC(=O)[N]CCl + [H], 4.527
N-H: CC[N]C(=O)NCCl + [H], 4.475
C-H: [CH2]CNC(=O)NCCl + [H], 4.432
C-N: CC[NH] + O=[C]NCCl, 4.169
C-H: CCNC(=O)N[CH]Cl + [H], 4.152
C-N: CCN[C]=O + [NH]CCl, 4.085
C-H: C[CH]NC(=O)NCCl + [H], 4.070
C-N: [CH2]C + [NH]C(=O)NCCl, 3.990
C-N: CCNC([NH])=O + [CH2]Cl, 3.904
C-C: [CH3] + [CH2]NC(=O)NCCl, 3.661
C-Cl: [CH2]NC(=O)NCC + [Cl], 3.435

**CCNC(=O)NCO**

O-H: CCNC(=O)NC[O] + [H], 4.691
N-H: CCNC(=O)[N]CO + [H], 4.506
N-H: CC[N]C(=O)NCO + [H], 4.499
C-H: [CH2]CNC(=O)NCO + [H], 4.437
C-N: CC[NH] + O=[C]NCO, 4.189
C-N: CCN[C]=O + [NH]CO, 4.176
C-H: CCNC(=O)N[CH]O + [H], 4.127
C-O: [CH2]NC(=O)NCC + [OH], 4.091
C-H: C[CH]NC(=O)NCO + [H], 4.070
C-N: CCNC([NH])=O + [CH2]O, 4.066
C-N: [CH2]C + [NH]C(=O)NCO, 3.991
C-C: [CH3] + [CH2]NC(=O)NCO, 3.647

**CCNC(=O)N[N+](=O)[O-]**

N-H: CC[N]C(=O)N[N+](=O)[O-] + [H], 4.855
N-H: CCNC(=O)[N][N+](=O)[O-] + [H], 4.569
C-H: [CH2]CNC(=O)N[N+](=O)[O-] + [H], 4.453
C-N: CC[NH] + O=[C]N[N+](=O)[O-], 4.394
C-N: [CH2]C + [NH]C(=O)N[N+](=O)[O-], 4.328
C-N: CCN[C]=O + [NH][N+](=O)[O-], 4.065
C-H: C[CH]NC(=O)N[N+](=O)[O-] + [H], 4.055
C-C: [CH3] + [CH2]NC(=O)N[N+](=O)[O-], 3.672
N-N: CCNC([NH])=O + O=[N+][O-], 2.160

**CN(C)NC(N)=O**

N-H: CN(C)NC([NH])=O + [H], 4.831
C-N: CN(C)N[C]=O + [NH2], 4.280
C-H: [CH2]N(C)NC(N)=O + [H], 4.125
N-H: CN(C)[N]C(N)=O + [H], 3.642
C-N: CN(C)[NH] + N[C]=O, 3.324
N-N: C[N]C + [NH]C(N)=O, 3.026
C-N: [CH3] + C[N]NC(N)=O, 2.792

**CNC(=O)NCC#N**

C-C: [CH2]NC(=O)NC + [C]#N, 4.807
N-H: C[N]C(=O)NCC#N + [H], 4.446
N-H: CNC(=O)[N]CC#N + [H], 4.418
C-N: C[NH] + N#CCN[C]=O, 4.156
C-H: [CH2]NC(=O)NCC#N + [H], 4.091
C-N: CN[C]=O + N#CC[NH], 4.088
C-N: [CH3] + N#CCNC([NH])=O, 3.948
C-H: CNC(=O)N[CH]C#N + [H], 3.661
C-N: CNC([NH])=O + [CH2]C#N, 3.474

**CNC(=O)NCC(=O)O**

C-O: CNC(=O)NC[C]=O + [OH], 4.765
N-H: CNC(=O)[N]CC(=O)O + [H], 4.442
N-H: C[N]C(=O)NCC(=O)O + [H], 4.416
C-N: C[NH] + O=[C]NCC(=O)O, 4.102
C-N: CN[C]=O + [NH]CC(=O)O, 4.083
C-H: [CH2]NC(=O)NCC(=O)O + [H], 4.070
C-N: [CH3] + [NH]C(=O)NCC(=O)O, 3.904
C-N: CNC([NH])=O + [CH2]C(=O)O, 3.748
C-C: [CH2]NC(=O)NC + O=[C]O, 3.744
C-H: CNC(=O)N[CH]C(=O)O + [H], 3.580

**CNC(=O)NCO**

O-H: CNC(=O)NC[O] + [H], 4.691
N-H: CNC(=O)[N]CO + [H], 4.505
N-H: C[N]C(=O)NCO + [H], 4.462
C-N: C[NH] + O=[C]NCO, 4.178
C-N: CN[C]=O + [NH]CO, 4.171
C-H: CNC(=O)N[CH]O + [H], 4.131
C-O: [CH2]NC(=O)NC + [OH], 4.089
C-H: [CH2]NC(=O)NCO + [H], 4.077
C-N: CNC([NH])=O + [CH2]O, 4.064
C-N: [CH3] + [NH]C(=O)NCO, 3.941

**CNC(=O)NF**

N-H: C[N]C(=O)NF + [H], 4.701
C-N: [CH3] + [NH]C(=O)NF, 4.205
C-H: [CH2]NC(=O)NF + [H], 4.104
N-H: CNC(=O)[N]F + [H], 4.036
C-N: CN[C]=O + [NH]F, 3.505
F-N: CNC([NH])=O + [F], 3.060